Deprotonation enthalpies, computed (isolated molecules, 298.15 K, machine-learned potential, ±0.02 eV)

**OCc1c[nH]cn1**

ion formed: atom; deprotonation enthalpy (eV)
OCc1c[n-]cn1: N; 14.895
[O-]Cc1c[nH]cn1: O; 16.318

**NCc1cccnc1C(F)(F)F**

[NH-]Cc1cccnc1C(F)(F)F: N; 16.558